Calculated vibrations (gas phase, harmonic)

**C=C/C=C/[C@@H](OC=C)[N+](=O)[O-], C7H9NO3**

Frequencies (harmonic, cm-1): 40, 64, 101, 106, 142, 158, 165, 237, 288, 300, 339, 441, 480, 612, 631, 635, 706, 726, 779, 861, 864, 904, 937, 950, 982, 985, 990, 1016, 1036, 1158, 1197, 1247, 1285, 1307, 1318, 1329, 1364, 1384, 1401, 1453, 1460, 1635, 1655, 1686, 1714, 3080, 3151, 3163, 3179, 3181, 3186, 3231, 3248, 3272
Zero-point energy: 4.201 eV
Entropy at 298.15 K (vibrations below 60 cm^-1 counted as 60): 444.0 J/(mol K)
Rotational constants (GHz): 1.906, 0.622, 0.523

**C1OO[C@@H](C2CC2)O1, C5H8O3**

Frequencies (harmonic, cm-1): 80, 100, 177, 270, 354, 435, 447, 709, 750, 780, 836, 860, 897, 934, 947, 986, 1042, 1060, 1081, 1095, 1123, 1132, 1162, 1203, 1215, 1225, 1243, 1334, 1348, 1411, 1470, 1477, 1524, 1538, 3020, 3044, 3128, 3152, 3156, 3194, 3240, 3252
Zero-point energy: 3.560 eV
Entropy at 298.15 K (vibrations below 60 cm^-1 counted as 60): 353.6 J/(mol K)
Rotational constants (GHz): 5.667, 1.383, 1.193

**CCOc1c(Cl)cccc1C(=O)Oc1ccccc1, C15H13ClO3**

Frequencies (harmonic, cm-1): 14, 27, 29, 50, 59, 82, 133, 153, 165, 186, 217, 238, 266, 294, 309, 321, 407, 413, 417, 438, 501, 504, 526, 563, 610, 624, 633, 699, 729, 743, 767, 773, 813, 823, 837, 841, 856, 886, 930, 935, 938, 981, 993, 1003, 1021, 1044, 1070, 1094, 1097, 1113, 1145, 1172, 1172, 1183, 1184, 1228, 1235, 1279, 1284, 1309, 1313, 1323, 1348, 1400, 1430, 1485, 1491, 1491, 1496, 1509, 1522, 1530, 1616, 1634, 1645, 1649, 1801, 3040, 3051, 3095, 3132, 3142, 3187, 3196, 3199, 3205, 3212, 3212, 3216, 3222
Zero-point energy: 6.704 eV
Entropy at 298.15 K (vibrations below 60 cm^-1 counted as 60): 561.1 J/(mol K)
Rotational constants (GHz): 0.731, 0.175, 0.151

**N[C@@H](CF)C[N+](=O)[O-], C3H7FN2O2**

Frequencies (harmonic, cm-1): 20, 72, 115, 168, 236, 295, 356, 428, 479, 615, 660, 764, 855, 877, 934, 944, 972, 1055, 1141, 1163, 1197, 1267, 1282, 1328, 1378, 1414, 1420, 1435, 1482, 1511, 1609, 1662, 3068, 3079, 3096, 3141, 3181, 3512, 3601
Zero-point energy: 3.212 eV
Entropy at 298.15 K (vibrations below 60 cm^-1 counted as 60): 381.3 J/(mol K)
Rotational constants (GHz): 4.077, 1.143, 1.123

**CC[C@@H]1C[C@@H](NN)C[C@@H](CO)O1, C8H18N2O2**

Frequencies (harmonic, cm-1): 73, 78, 99, 129, 135, 170, 214, 226, 248, 252, 299, 326, 352, 391, 428, 437, 474, 526, 542, 588, 684, 781, 797, 818, 859, 879, 912, 953, 984, 993, 1026, 1050, 1071, 1077, 1091, 1105, 1134, 1150, 1163, 1179, 1196, 1230, 1250, 1276, 1289, 1296, 1306, 1320, 1339, 1344, 1376, 1386, 1399, 1403, 1409, 1412, 1420, 1450, 1477, 1492, 1496, 1505, 1505, 1506, 1515, 1673, 2998, 3011, 3014, 3021, 3039, 3042, 3052, 3059, 3083, 3086, 3091, 3106, 3114, 3124, 3450, 3472, 3583, 3809
Zero-point energy: 7.384 eV
Entropy at 298.15 K (vibrations below 60 cm^-1 counted as 60): 466.4 J/(mol K)
Rotational constants (GHz): 1.294, 0.620, 0.459

**CC[C@@H]1C[C@@H](NN)C[C@H](CO)O1, C8H18N2O2**

Frequencies (harmonic, cm-1): 72, 77, 91, 117, 141, 156, 192, 230, 246, 269, 294, 336, 359, 393, 424, 443, 487, 497, 542, 571, 704, 777, 824, 849, 868, 874, 927, 934, 962, 981, 1026, 1052, 1073, 1081, 1110, 1116, 1123, 1152, 1162, 1179, 1188, 1220, 1246, 1259, 1274, 1303, 1327, 1334, 1338, 1363, 1370, 1388, 1391, 1408, 1417, 1422, 1432, 1450, 1470, 1479, 1499, 1506, 1508, 1511, 1518, 1672, 2962, 2990, 3005, 3023, 3030, 3039, 3042, 3045, 3078, 3085, 3102, 3110, 3113, 3122, 3450, 3468, 3582, 3812
Zero-point energy: 7.381 eV
Entropy at 298.15 K (vibrations below 60 cm^-1 counted as 60): 469.0 J/(mol K)
Rotational constants (GHz): 0.859, 0.813, 0.466